Computed conformers (gas phase, atoms numbered as in the SMILES, hydrogens last, from a machine-learned potential, ±0.1 kcal/mol)

**CC(=O)O[C@H](NC(=O)c1ccccc1)C(C)=O**

conformer	shape	ΔE (kcal/mol)
1	C1-C2-O4-C5 164°; C2-O4-C5-N6 -129°; O4-C5-N6-C7 69°; C5-N6-C7-O8 0°; N6-C7-C9-C10 -21°	0.00
2	C1-C2-O4-C5 170°; C2-O4-C5-N6 63°; O4-C5-N6-C7 118°; C5-N6-C7-O8 5°; N6-C7-C9-C10 -159°; hydrogen bond N6-H···O3 2.18 Å	0.01
3	C1-C2-O4-C5 -179°; C2-O4-C5-N6 -70°; O4-C5-N6-C7 -75°; C5-N6-C7-O8 -3°; N6-C7-C9-C10 -159°	0.84
4	C1-C2-O4-C5 -180°; C2-O4-C5-N6 179°; O4-C5-N6-C7 88°; C5-N6-C7-O8 8°; N6-C7-C9-C10 160°	1.12
5	C1-C2-O4-C5 -179°; C2-O4-C5-N6 -180°; O4-C5-N6-C7 96°; C5-N6-C7-O8 10°; N6-C7-C9-C10 -155°	1.48

**C[C@H](CCBr)C(F)(F)F**

conformer	shape	ΔE (kcal/mol)
1	C1-C2-C3-C4 56°; C2-C3-C4-Br5 59°; C1-C2-C6-F7 -179°	0.00
2	C1-C2-C3-C4 64°; C2-C3-C4-Br5 176°; C1-C2-C6-F7 -58°	1.20
3	C1-C2-C3-C4 -63°; C2-C3-C4-Br5 173°; C1-C2-C6-F7 57°	1.70
4	C1-C2-C3-C4 62°; C2-C3-C4-Br5 -89°; C1-C2-C6-F7 -178°	2.59
5	C1-C2-C3-C4 -56°; C2-C3-C4-Br5 84°; C1-C2-C6-F7 59°	3.10

17
C[C@H](CCBr)C(F)(F)F conformer 1, 0.00 kcal/mol
C 1.283 0.841 -0.264
C 0.329 -0.345 -0.326
C -0.948 -0.129 0.484
C -1.720 1.116 0.105
Br -2.267 1.098 -1.766
C 1.021 -1.601 0.149
F 0.218 -2.671 0.078
F 2.105 -1.878 -0.586
F 1.428 -1.503 1.425
H 0.840 1.701 -0.761
H 2.220 0.615 -0.767
H 1.502 1.110 0.769
H 0.060 -0.541 -1.366
H -1.598 -0.998 0.384
H -0.689 -0.034 1.542
H -2.641 1.193 0.672
H -1.143 2.025 0.229

17
C[C@H](CCBr)C(F)(F)F conformer 2, 1.20 kcal/mol
C 1.582 0.167 -0.228
C 0.098 0.182 -0.576
C -0.798 -0.237 0.593
C -0.691 0.736 1.747
Br -1.929 0.253 3.165
C -0.165 -0.716 -1.764
F 0.557 -0.350 -2.830
F 0.139 -1.995 -1.504
F -1.451 -0.685 -2.137
H 1.802 0.911 0.534
H 2.191 0.395 -1.100
H 1.876 -0.811 0.152
H -0.191 1.181 -0.910
H -1.835 -0.282 0.264
H -0.518 -1.235 0.930
H 0.290 0.737 2.210
H -0.956 1.748 1.454

17
C[C@H](CCBr)C(F)(F)F conformer 3, 1.70 kcal/mol
C 0.003 -1.533 0.747
C -0.594 -0.525 -0.228
C 0.462 0.238 -1.038
C 1.404 1.097 -0.216
Br 2.803 1.815 -1.362
C -1.554 0.396 0.489
F -0.981 1.040 1.517
F -2.594 -0.282 0.989
F -2.052 1.333 -0.328
H 0.670 -2.206 0.212
H 0.572 -1.040 1.533
H -0.775 -2.128 1.219
H -1.219 -1.058 -0.947
H 1.049 -0.505 -1.580
H -0.027 0.862 -1.785
H 0.914 1.958 0.222
H 1.920 0.539 0.557

17
C[C@H](CCBr)C(F)(F)F conformer 4, 2.59 kcal/mol
C 0.057 -1.180 -1.020
C 0.391 0.182 -0.425
C -0.319 0.491 0.894
C 0.033 -0.462 2.024
Br -1.123 -2.031 2.107
C 0.084 1.271 -1.430
F 0.408 2.487 -0.967
F 0.764 1.098 -2.570
F -1.217 1.308 -1.748
H 0.391 -1.975 -0.358
H 0.550 -1.308 -1.982
H -1.017 -1.291 -1.159
H 1.470 0.249 -0.262
H -0.026 1.491 1.215
H -1.399 0.506 0.747
H 1.046 -0.846 1.942
H -0.091 0.010 2.992

**CC(C)NC[C@H]1C[C@H]2CCCC[C@H]2[C@H]1O**

conformer	shape	ΔE (kcal/mol)
1	C1-C2-N4-C5 62°; C2-N4-C5-C6 175°; N4-C5-C6-C7 176°; C13-C14-O15-H40 155°; C7 on C8 axial; C14 on C13 equatorial; hydrogen bond O15-H···N4 1.94 Å	0.00
2	C1-C2-N4-C5 75°; C2-N4-C5-C6 -177°; N4-C5-C6-C7 -60°; C13-C14-O15-H40 150°; hydrogen bond O15-H···N4 1.92 Å	1.63
3	C1-C2-N4-C5 74°; C2-N4-C5-C6 -168°; N4-C5-C6-C7 -61°; C13-C14-O15-H40 138°; C7 on C8 equatorial; C14 on C13 axial; hydrogen bond O15-H···N4 1.87 Å	2.17
4	C1-C2-N4-C5 -148°; C2-N4-C5-C6 -79°; N4-C5-C6-C7 -169°; C13-C14-O15-H40 173°; C7 on C8 equatorial; C14 on C13 axial; hydrogen bond O15-H···N4 2.02 Å	2.18
5	C1-C2-N4-C5 76°; C2-N4-C5-C6 99°; N4-C5-C6-C7 -61°; C13-C14-O15-H40 143°; hydrogen bond O15-H···N4 1.89 Å	3.34

**CC(C)NC[C@H]1C[C@H]2CCCC[C@@H]2[C@H]1O**

conformer	shape	ΔE (kcal/mol)
1	C1-C2-N4-C5 -164°; C2-N4-C5-C6 178°; N4-C5-C6-C7 -67°; C13-C14-O15-H40 71°; C7 on C8 equatorial; C14 on C13 equatorial; hydrogen bond O15-H···N4 1.99 Å	0.00
2	C1-C2-N4-C5 60°; C2-N4-C5-C6 169°; N4-C5-C6-C7 175°; C13-C14-O15-H40 153°; C7 on C8 equatorial; C14 on C13 equatorial; hydrogen bond O15-H···N4 1.94 Å	0.15
3	C1-C2-N4-C5 -171°; C2-N4-C5-C6 175°; N4-C5-C6-C7 178°; C13-C14-O15-H40 159°; C7 on C8 equatorial; C14 on C13 equatorial; hydrogen bond O15-H···N4 1.96 Å	0.17
4	C1-C2-N4-C5 171°; C2-N4-C5-C6 -176°; N4-C5-C6-C7 -68°; C13-C14-O15-H40 72°; C7 on C8 equatorial; C14 on C13 equatorial; hydrogen bond O15-H···N4 1.97 Å	0.56
5	C1-C2-N4-C5 -57°; C2-N4-C5-C6 -176°; N4-C5-C6-C7 -66°; C13-C14-O15-H40 73°; C7 on C8 equatorial; C14 on C13 equatorial; hydrogen bond O15-H···N4 1.96 Å	1.81

**CC(C)NC[C@H]1C[C@H]2CCCC[C@@H]2[C@@H]1O**

conformer	shape	ΔE (kcal/mol)
1	C1-C2-N4-C5 76°; C2-N4-C5-C6 -179°; N4-C5-C6-C7 -65°; C13-C14-O15-H40 68°; C7 on C8 equatorial; C14 on C13 equatorial	0.00
2	C1-C2-N4-C5 176°; C2-N4-C5-C6 -56°; N4-C5-C6-C7 176°; C13-C14-O15-H40 63°; C7 on C8 equatorial; C14 on C13 equatorial	0.46
3	C1-C2-N4-C5 172°; C2-N4-C5-C6 -175°; N4-C5-C6-C7 171°; C13-C14-O15-H40 -167°; C7 on C8 equatorial; C14 on C13 equatorial	0.72
4	C1-C2-N4-C5 76°; C2-N4-C5-C6 -180°; N4-C5-C6-C7 -64°; C13-C14-O15-H40 -179°; C7 on C8 equatorial; C14 on C13 equatorial	0.81
5	C1-C2-N4-C5 173°; C2-N4-C5-C6 -178°; N4-C5-C6-C7 59°; C13-C14-O15-H40 -173°; C7 on C8 equatorial; C14 on C13 equatorial	1.32

**CC(=O)[C@]1(CSc2ccccc2)CS1**

conformer	shape	ΔE (kcal/mol)
1	C1-C2-C4-C5 -45°; C2-C4-C5-S6 -57°; C4-C5-S6-C7 -62°; C5-S6-C7-C8 98°	0.00
2	C1-C2-C4-C5 159°; C2-C4-C5-S6 -67°; C4-C5-S6-C7 -69°; C5-S6-C7-C8 109°	0.58
3	C1-C2-C4-C5 -49°; C2-C4-C5-S6 -75°; C4-C5-S6-C7 80°; C5-S6-C7-C8 -102°	1.27
4	C1-C2-C4-C5 -40°; C2-C4-C5-S6 -65°; C4-C5-S6-C7 154°; C5-S6-C7-C8 -122°	3.17
5	C1-C2-C4-C5 -40°; C2-C4-C5-S6 -65°; C4-C5-S6-C7 172°; C5-S6-C7-C8 -73°	3.26